## Calculated geometry (isolated molecules, Å, at the energy minimum)

### N=C(CCC(=O)O)c1ccc(F)cc1, C10H10FNO2

24
C10H10FNO2
N 0.949 -1.565 0.163
C 0.246 -0.507 0.285
C 0.508 0.396 1.463
C 1.622 -0.114 2.354
C 2.960 -0.009 1.675
O 3.232 0.758 0.788
O 3.865 -0.847 2.214
C -0.834 -0.110 -0.660
C -1.119 1.233 -0.917
C -2.106 1.595 -1.826
C -2.818 0.594 -2.461
F -3.777 0.935 -3.334
C -2.580 -0.747 -2.221
C -1.584 -1.090 -1.317
H 0.698 -2.074 -0.683
H 0.773 1.388 1.096
H -0.418 0.508 2.032
H 1.462 -1.147 2.651
H 1.682 0.490 3.261
H 4.690 -0.694 1.736
H -0.555 2.011 -0.425
H -2.325 2.629 -2.043
H -3.170 -1.496 -2.727
H -1.403 -2.135 -1.104

Rotational constants (GHz): 2.257, 0.275, 0.262

### CP(C)c1nc(NCC(F)F)no1, C6H10F2N3OP

23
C6H10F2N3OP
C -1.422 2.211 -2.401
P 0.040 1.155 -2.713
C 1.404 2.375 -2.579
C 0.173 0.434 -1.045
N -0.794 0.147 -0.224
C -0.117 -0.458 0.809
N -0.768 -0.871 1.934
C -0.068 -1.701 2.885
C 0.151 -3.110 2.386
F 0.781 -3.827 3.350
F -1.057 -3.701 2.165
N 1.179 -0.563 0.648
O 1.378 0.055 -0.610
H -2.283 1.574 -2.209
H -1.617 2.797 -3.298
H -1.275 2.876 -1.553
H 1.298 3.016 -1.705
H 2.355 1.850 -2.528
H 1.400 2.988 -3.479
H -1.744 -1.066 1.788
H 0.900 -1.255 3.103
H -0.646 -1.756 3.806
H 0.732 -3.170 1.468

Rotational constants (GHz): 2.033, 0.271, 0.259

### OC/C=C/C=C\C=C/CF, C8H11FO

21
C8H11FO
O 3.409 0.373 -3.279
C 3.146 0.844 -1.962
C 2.413 -0.167 -1.145
C 1.211 0.056 -0.591
C 0.510 -0.942 0.192
C -0.689 -0.795 0.797
C -1.506 0.403 0.761
C -2.679 0.579 1.392
C -3.366 -0.408 2.269
F -4.698 -0.516 1.881
H 2.571 0.109 -3.665
H 4.126 1.048 -1.533
H 2.586 1.783 -1.984
H 2.891 -1.134 -1.027
H 0.752 1.027 -0.732
H 1.014 -1.896 0.295
H -1.067 -1.643 1.351
H -1.136 1.235 0.175
H -3.194 1.524 1.283
H -3.366 -0.076 3.308
H -2.928 -1.402 2.215

Rotational constants (GHz): 5.451, 0.321, 0.314